Isomers of C17H20F3NO2S, calculated (isolated molecules, 298.15 K, machine-learned potential, ±1.4 kJ/mol):

isomer,ΔH relative to the lowest isomer listed (kJ/mol)
O=C(Nc1ccccc1)[C@@]12CCCC[C@H]1CS[C@H](OC(F)(F)F)C2,6.1
O=C(Nc1ccccc1)[C@@]12CCCC[C@@H]1CS[C@H](OC(F)(F)F)C2,24.0
O=C(Nc1ccccc1)[C@@]12CCCC[C@@H]1CS[C@@H](OC(F)(F)F)C2,14.2
O=C(Nc1ccccc1)[C@@]12CCCC[C@H]1CS[C@@H](OC(F)(F)F)C2,0.0